Geometry (computed, isolated molecules, Å, at the energy minimum):

17
C7H8O2
H 0.80 -1.93 -1.14
C -0.80 0.87 0.64
O -3.11 0.95 1.34
H -0.78 1.86 1.10
H 0.09 -0.07 2.44
H 0.49 0.22 -2.52
C 0.32 0.12 -1.46
C 0.96 -0.90 0.72
O 2.49 -0.88 -1.14
C 0.13 -0.07 1.35
H 2.82 -0.03 -0.82
C -0.50 0.96 -0.83
C -2.22 0.34 0.80
H 1.60 -1.56 1.28
C 1.11 -0.95 -0.77
H -1.03 1.73 -1.38
H -2.38 -0.67 0.38
SMILES: O=C[C@@H]1C=C[C@@H](O)C=C1